Vibrations (calculated, gas phase, harmonic)

C=C/C=C/C=C\C=C/[S@](C)=O, C9H12OS:

Frequencies (harmonic, cm-1): 21, 41, 66, 79, 129, 160, 198, 215, 228, 230, 297, 346, 383, 404, 446, 500, 540, 655, 686, 699, 740, 779, 821, 884, 924, 952, 956, 964, 968, 979, 1007, 1018, 1033, 1106, 1137, 1190, 1220, 1261, 1290, 1318, 1326, 1331, 1369, 1435, 1452, 1466, 1472, 1587, 1642, 1662, 1676, 3041, 3143, 3149, 3150, 3152, 3154, 3158, 3159, 3167, 3178, 3186, 3247
Zero-point energy: 116.0 kcal/mol
Entropy at 298.15 K (vibrations below 60 cm^-1 counted as 60): 473.4 J/(mol K)
Rotational constants (GHz): 4.141, 0.248, 0.248

C=C/C=C/C=C\C=C\[S@](C)=O, C9H12OS:

Frequencies (harmonic, cm-1): 33, 50, 78, 100, 132, 158, 208, 216, 229, 248, 288, 318, 371, 406, 468, 485, 521, 650, 657, 692, 764, 780, 836, 886, 922, 950, 955, 964, 974, 985, 1010, 1034, 1042, 1117, 1156, 1182, 1217, 1256, 1289, 1308, 1319, 1328, 1350, 1428, 1453, 1464, 1471, 1594, 1646, 1662, 1677, 3043, 3142, 3148, 3150, 3151, 3159, 3160, 3166, 3170, 3171, 3181, 3246
Zero-point energy: 116.1 kcal/mol
Entropy at 298.15 K (vibrations below 60 cm^-1 counted as 60): 471.5 J/(mol K)
Rotational constants (GHz): 2.224, 0.294, 0.268

COCNC(=O)[C@H](N)C(F)F, C5H10F2N2O2:

Frequencies (harmonic, cm-1): 35, 47, 87, 92, 129, 164, 211, 241, 271, 284, 327, 339, 396, 484, 531, 549, 631, 685, 739, 800, 887, 892, 947, 966, 1066, 1107, 1122, 1138, 1163, 1176, 1185, 1230, 1236, 1265, 1302, 1353, 1394, 1404, 1420, 1430, 1482, 1499, 1501, 1516, 1564, 1672, 1750, 3020, 3061, 3080, 3086, 3139, 3151, 3158, 3509, 3597, 3600
Zero-point energy: 105.9 kcal/mol
Entropy at 298.15 K (vibrations below 60 cm^-1 counted as 60): 452.7 J/(mol K)
Rotational constants (GHz): 2.070, 0.587, 0.557

CC/C=N/OC(=O)CCC#N, C7H10N2O2:

Frequencies (harmonic, cm-1): 24, 36, 55, 66, 101, 127, 152, 224, 234, 261, 319, 356, 366, 425, 524, 575, 638, 724, 767, 788, 902, 918, 949, 957, 984, 1045, 1050, 1082, 1120, 1135, 1176, 1198, 1294, 1312, 1320, 1352, 1392, 1414, 1428, 1473, 1477, 1483, 1503, 1511, 1696, 1836, 2300, 3033, 3058, 3064, 3071, 3087, 3113, 3121, 3136, 3137, 3140
Zero-point energy: 104.4 kcal/mol
Entropy at 298.15 K (vibrations below 60 cm^-1 counted as 60): 467.7 J/(mol K)
Rotational constants (GHz): 4.920, 0.344, 0.324

NC[C@](O)(OC(=O)[C@H]1CC[C@@H](C(=O)O)S1)B(O)O, C8H14BNO7S:

Frequencies (harmonic, cm-1): 18, 28, 34, 47, 60, 82, 155, 158, 190, 198, 202, 228, 243, 263, 278, 315, 322, 348, 383, 385, 397, 445, 461, 506, 509, 514, 544, 577, 602, 608, 632, 650, 692, 700, 736, 790, 821, 825, 870, 879, 917, 934, 943, 959, 984, 1004, 1013, 1065, 1067, 1084, 1130, 1162, 1165, 1177, 1182, 1196, 1224, 1247, 1258, 1286, 1314, 1316, 1352, 1365, 1375, 1379, 1392, 1427, 1455, 1466, 1482, 1505, 1508, 1657, 1768, 1809, 3028, 3065, 3078, 3098, 3104, 3115, 3122, 3144, 3486, 3537, 3586, 3778, 3785, 3875
Zero-point energy: 155.9 kcal/mol
Entropy at 298.15 K (vibrations below 60 cm^-1 counted as 60): 573.7 J/(mol K)
Rotational constants (GHz): 0.626, 0.281, 0.259

NC[C@](O)(OC(=O)[C@@H]1CC[C@@H](C(=O)O)S1)B(O)O, C8H14BNO7S:

Frequencies (harmonic, cm-1): 16, 25, 38, 58, 71, 83, 100, 113, 138, 161, 173, 186, 232, 246, 271, 290, 305, 310, 342, 364, 393, 411, 485, 489, 514, 519, 520, 558, 573, 601, 615, 632, 676, 680, 688, 773, 790, 800, 869, 881, 888, 917, 965, 973, 998, 1011, 1031, 1041, 1048, 1063, 1121, 1134, 1153, 1173, 1175, 1194, 1207, 1228, 1259, 1266, 1306, 1311, 1340, 1355, 1360, 1394, 1405, 1422, 1452, 1468, 1495, 1496, 1505, 1668, 1784, 1820, 3027, 3064, 3066, 3083, 3086, 3114, 3117, 3125, 3507, 3594, 3768, 3793, 3844, 3863
Zero-point energy: 155.1 kcal/mol
Entropy at 298.15 K (vibrations below 60 cm^-1 counted as 60): 593.6 J/(mol K)
Rotational constants (GHz): 0.918, 0.172, 0.160